Isomers of C12H24N2O2SSi, computed (isolated molecules, 298.15 K, machine-learned potential, ±1.2 kJ/mol)

{"isomer": "C[Si](C)(C)[C@]12CCS[C@H]([N+](=O)[O-])[C@@H]1CCCCN2", "relative_enthalpy_kj_per_mol": 15.3}
{"isomer": "C[Si](C)(C)[C@]12CCS[C@@H]([N+](=O)[O-])[C@H]1CCCCN2", "relative_enthalpy_kj_per_mol": 5.0}
{"isomer": "C[Si](C)(C)[C@]12CCS[C@@H]([N+](=O)[O-])[C@@H]1CCCCN2", "relative_enthalpy_kj_per_mol": 1.8}
{"isomer": "C[Si](C)(C)[C@]12CCS[C@H]([N+](=O)[O-])[C@H]1CCCCN2", "relative_enthalpy_kj_per_mol": 0.0}